**Reaction thermochemistry, calculated (gas phase, 298.15 K, ±0.8 kcal/mol)**

reaction	reaction enthalpy (kcal/mol)	Gibbs energy of reaction (kcal/mol)
C=CC(NC=CN)C(=O)OC + C (methane) → C=CC(C)NC=CN + COC=O (methyl formate)	7.0	4.8
C=CC(NC=CN)C(=O)OC + Cl (hydrogen chloride) → COC(=O)C(NC=CN)C(C)Cl	-19.8	-8.3
C=CC(NC=CN)C(=O)OC + O (water) → COC(=O)C(NC=CN)C(C)O	-15.3	-3.9
C=CC(NC=CN)C(=O)OC + BrBr (bromine) → COC(=O)C(NC=CN)C(Br)CBr	-28.5	-16.4
C=CC(NC=CNC(C)=O)B(O)O + [H][H] (hydrogen) → C=CC(NCCNC(C)=O)B(O)O	-21.1	-13.1
C=CC(NC=CNC(C)=O)B(O)O + C=CC=C (1,3-butadiene) → CC(=O)NC=CNC(B(O)O)C1CC=CCC1	-33.5	-19.6
C=CC(NC=CNC(C)=O)B(O)O + O (water) → C=CC(NC=CN)B(O)O + CC(=O)O (acetic acid)	7.1	4.4
C=CC(NC=CNC(C)=O)B(O)O + C=CC=C (1,3-butadiene) → C=CC(NC1CC=CCC1NC(C)=O)B(O)O	-32.6	-17.6
C=CC(NC=CNC(C)=O)C1CO1 + C (methane) → C=CC (propene) + CC(=O)NC=CNCC1CO1	4.1	1.7
C=CC(NC=CNC(C)=O)C1CO1 + Cl (hydrogen chloride) → C=CC(NC(Cl)CNC(C)=O)C1CO1	-16.2	-6.2
C=CC(NC=CNC(C)=O)C1CO1 + Cl (hydrogen chloride) → CC(=O)NC=CNC(C(C)Cl)C1CO1	-15.5	-5.1
C=CC(NC=CNC(C)=O)C1CO1 + C (methane) → C=C (ethylene) + CC(=O)NC=CNC(C)C1CO1	5.0	3.1
C=CC(NC=CNC(C)=O)[N+](=O)[O-] + Cl (hydrogen chloride) → C=CC(NCC(Cl)NC(C)=O)[N+](=O)[O-]	-11.8	-1.1
C=CC(NC=CNC(C)=O)[N+](=O)[O-] + O (water) → CC(=O)NC=CNC(C(C)O)[N+](=O)[O-]	-14.5	-2.7
C=CC(NC=CNC(C)=O)[N+](=O)[O-] + [H][H] (hydrogen) → CCC(NC=CNC(C)=O)[N+](=O)[O-]	-30.6	-22.3
C=CC(NC=CO)OC(F)(F)F + [H][H] (hydrogen) → C=CC(NCCO)OC(F)(F)F	-23.8	-15.4
C=CC(NC=CO)OC(F)(F)F + C (methane) → C=CC (propene) + OC=CNCOC(F)(F)F	5.0	2.6
C=CC(NC=CO)OC(F)(F)F + [H][H] (hydrogen) → CCC(NC=CO)OC(F)(F)F	-28.4	-20.4
C=CC(NC=CO)OC(F)(F)F + BrBr (bromine) → OC=CNC(OC(F)(F)F)C(Br)CBr	-24.5	-12.8
C=CC(NC=COC(F)(F)F)C(=O)OC + C (methane) → C=C (ethylene) + COC(=O)C(C)NC=COC(F)(F)F	4.1	3.5
C=CC(NC=COC(F)(F)F)C(=O)OC + Cl (hydrogen chloride) → COC(=O)C(CCCl)NC=COC(F)(F)F	-14.2	-3.0
C=CC(NC=COC(F)(F)F)C(=O)OC + Br (hydrogen bromide) → C=CC(NC(Br)COC(F)(F)F)C(=O)OC	-18.4	-6.4
C=CC(NC=COC(F)(F)F)C(=O)OC + Cl (hydrogen chloride) → C=CC(NC(Cl)COC(F)(F)F)C(=O)OC	-16.0	-4.8
C=CC(NC=COC(F)(F)F)SC + BrBr (bromine) → CSC(NC=COC(F)(F)F)C(Br)CBr	-26.7	-14.7
C=CC(NC=COC(F)(F)F)SC + O (water) → C=CC(NCC(O)OC(F)(F)F)SC	-13.9	-2.1
C=CC(NC=COC(F)(F)F)SC + C=CC=C (1,3-butadiene) → C=CC(NC1CC=CCC1OC(F)(F)F)SC	-38.1	-22.9
C=CC(NC=COC(F)(F)F)SC + Br (hydrogen bromide) → C=CC(NCC(Br)OC(F)(F)F)SC	-11.2	0.0
C=CC(NC=COC)C(N)=O + ClCl (chlorine) → C=CC(NC=COCCl)C(N)=O + Cl (hydrogen chloride)	-28.4	-27.4
C=CC(NC=COC)C(N)=O + Br (hydrogen bromide) → COC=CNC(CCBr)C(N)=O	-17.8	-6.8
C=CC(NC=COC)C(N)=O + BrBr (bromine) → C=CC(NC(Br)C(Br)OC)C(N)=O	-28.7	-16.3
C=CC(NC=COC)C(N)=O + O (water) → C=CC(NC=COC)C(=O)O + N (ammonia)	4.4	4.0
C=CC(NC=CP(C)C)C(=C)C + Br (hydrogen bromide) → C=CC(NC=CP(C)C)C(C)CBr	-15.4	-4.0
C=CC(NC=CP(C)C)C(=C)C + C=CC=C (1,3-butadiene) → C=CC(NC=CP(C)C)C1(C)CC=CCC1	-38.1	-22.2
C=CC(NC=CP(C)C)C(=C)C + C (methane) → C=CC(C=C)NC=CP(C)C + CC (ethane)	6.9	6.0
C=CC(NC=CP(C)C)C(=C)C + ClCl (chlorine) → C=CC(NC=CP(C)CCl)C(=C)C + Cl (hydrogen chloride)	-27.1	-26.1
C=CC(NC=CP(C)C)c1ccc(N)cc1 + BrBr (bromine) → CP(C)C=CNC(c1ccc(N)cc1)C(Br)CBr	-30.6	-18.4
C=CC(NC=CP(C)C)c1ccc(N)cc1 + [H][H] (hydrogen) → CCC(NC=CP(C)C)c1ccc(N)cc1	-30.4	-21.9
C=CC(NC=CP(C)C)c1ccc(N)cc1 + ClCl (chlorine) → C=CC(Cl)(NC=CP(C)C)c1ccc(N)cc1 + Cl (hydrogen chloride)	-30.9	-30.0
C=CC(NC=CP(C)C)c1ccc(N)cc1 + C (methane) → C=CCNC=CP(C)C + Cc1ccc(N)cc1	5.8	1.7
C=CC(NC=CS(C)(=O)=O)B(O)O + Cl (hydrogen chloride) → CS(=O)(=O)C=CNC(CCCl)B(O)O	-15.5	-4.3
C=CC(NC=CS(C)(=O)=O)B(O)O + C (methane) → C=CC (propene) + CS(=O)(=O)C=CNCB(O)O	4.8	2.6
C=CC(NC=CS(C)(=O)=O)B(O)O + C=CC=C (1,3-butadiene) → C=CC(NC1CC=CCC1S(C)(=O)=O)B(O)O	-34.6	-18.9
C=CC(NC=CS(C)(=O)=O)B(O)O + O (water) → C=CC(NC(O)CS(C)(=O)=O)B(O)O	-7.7	3.8
C=CC(NC=CS(C)=O)C(N)=O + C (methane) → C=CCNC=CS(C)=O + CC(N)=O (acetamide)	7.8	3.1
C=CC(NC=CS(C)=O)C(N)=O + Cl (hydrogen chloride) → CC(Cl)C(NC=CS(C)=O)C(N)=O	-14.3	-4.0
C=CC(NC=CS(C)=O)C(N)=O + [H][H] (hydrogen) → C=CC(NCCS(C)=O)C(N)=O	-19.6	-10.9
C=CC(NC=CS(C)=O)C(N)=O + Cl (hydrogen chloride) → C=CC(NCC(Cl)S(C)=O)C(N)=O	-2.9	7.9